**Computed interaction energies (isolated molecules, molecules kept rigid in the shapes that they have in contact, zero with the same shapes far apart, ±0.1 kcal/mol)**

**CNC(C)=O and CP, C···P**

distance (Å)	energy (kcal/mol)
3.06	-2.4
3.26	-4.2
3.46	-4.6
3.66	-4.4
3.86	-3.9
4.16	-3.0
4.46	-2.3
4.96	-1.4
5.46	-0.9
6.46	-0.4
7.46	-0.2
9.46	-0.1

**C[P@@H]SC and C=O, S···C**

distance (Å)	energy (kcal/mol)
2.84	-1.7
3.04	-3.3
3.24	-3.6
3.44	-3.4
3.64	-3.0
3.94	-2.3
4.24	-1.7
4.74	-1.0
5.24	-0.6
6.24	-0.3
7.24	-0.1
9.24	-0.1

**C[C@@H](Br)CCBr and N#Cc1ccccc1, Br···C**

distance (Å)	energy (kcal/mol)
3.42	-4.3
3.62	-5.5
3.82	-5.8
4.02	-5.6
4.22	-5.2
4.52	-4.3
4.82	-3.6
5.32	-2.5
5.82	-1.8
6.82	-0.9
7.82	-0.5
9.82	-0.2

**O and c1ccsc1, O···S**

distance (Å)	energy (kcal/mol)
3.42	-1.9
3.62	-3.0
3.82	-3.2
4.02	-3.1
4.22	-2.7
4.52	-2.2
4.82	-1.7
5.32	-1.1
5.82	-0.7
6.82	-0.3
7.82	-0.2
9.82	-0.1

**O=C/C=C/CCl and CF, O···C**

distance (Å)	energy (kcal/mol)
3.08	-1.7
3.28	-3.5
3.48	-3.9
3.68	-3.7
3.88	-3.3
4.18	-2.6
4.48	-2.0
4.98	-1.3
5.48	-0.9
6.48	-0.5
7.48	-0.3
9.48	-0.1

**[Br-] and CNC, Br···H**

distance (Å)	energy (kcal/mol)
2.08	-7.1
2.28	-9.9
2.48	-10.5
2.68	-10.1
2.88	-9.3
3.18	-7.9
3.48	-6.6
3.98	-4.8
4.48	-3.6
5.48	-2.2
6.48	-1.5
8.48	-0.8